Computed electron affinities of radicals (gas phase, 298.15 K, ±0.5 kcal/mol)

| radical | anion | electron affinity (kcal/mol) |
| --- | --- | --- |
| C=CSC(C=C)B([O])O | C=CSC(C=C)B([O-])O | 78.7 |